**Computed enthalpies of homolysis (gas phase, 298.15 K, machine-learned potential, ±0.4 kcal/mol)**

NC=CN:

bond,radicals formed,enthalpy of homolysis (kcal/mol)
C-H,N[C]=CN + [H],106.7
C-N,[NH2] + [CH]=CN,101.3
N-H,[NH]C=CN + [H],76.7

NC=CO:

bond,radicals formed,enthalpy of homolysis (kcal/mol)
C-H,NC=[C]O + [H],111.7
C-O,[CH]=CN + [OH],109.4
C-H,N[C]=CO + [H],107.1
C-N,[NH2] + [CH]=CO,102.1
N-H,[NH]C=CO + [H],78.2
O-H,NC=C[O] + [H],70.1

NC=COC(F)(F)F:

bond,radicals formed,enthalpy of homolysis (kcal/mol)
C-F,NC=CO[C](F)F + [F],128.0
C-H,NC=[C]OC(F)(F)F + [H],115.4
C-O,[CH]=CN + [O]C(F)(F)F,111.0
C-H,N[C]=COC(F)(F)F + [H],109.5
C-N,[NH2] + [CH]=COC(F)(F)F,105.6
N-H,[NH]C=COC(F)(F)F + [H],88.0
C-O,NC=C[O] + F[C](F)F,66.8

NCC=CBr:

bond,radicals formed,enthalpy of homolysis (kcal/mol)
C-H,NCC=[C]Br + [H],108.2
C-H,NC[C]=CBr + [H],106.2
N-H,[NH]CC=CBr + [H],99.8
C-C,[CH2]N + [CH]=CBr,92.7
C-Br,[CH]=CCN + [Br],80.5
C-H,N[CH]C=CBr + [H],77.0
C-N,[NH2] + [CH2]C=CBr,69.5

NCC=CC=O:

bond,radicals formed,enthalpy of homolysis (kcal/mol)
C-H,NCC=[C]C=O + [H],112.8
C-H,NC[C]=CC=O + [H],108.6
N-H,[NH]CC=CC=O + [H],100.7
C-C,[CH]=CCN + [CH]=O,98.3
C-C,[CH2]N + [CH]=CC=O,95.6
C-H,NCC=C[C]=O + [H],90.4
C-H,N[CH]C=CC=O + [H],72.6
C-N,[NH2] + [CH2]C=CC=O,68.9

NCC=CCC(=O)O:

bond,radicals formed,enthalpy of homolysis (kcal/mol)
O-H,NCC=CCC([O])=O + [H],110.6
C-O,NCC=CC[C]=O + [OH],110.2
C-H,NC[C]=CCC(=O)O + [H],109.5
C-H,NCC=[C]CC(=O)O + [H],108.6
N-H,[NH]CC=CCC(=O)O + [H],101.3
C-C,[CH]=CCN + [CH2]C(=O)O,98.2
C-C,[CH2]N + [CH]=CCC(=O)O,95.2
C-H,NCC=C[CH]C(=O)O + [H],82.2
C-C,[CH2]C=CCN + O=[C]O,79.1
C-H,N[CH]C=CCC(=O)O + [H],78.8
C-N,[NH2] + [CH2]C=CCC(=O)O,72.3

NCC=CCl:

bond,radicals formed,enthalpy of homolysis (kcal/mol)
C-H,NCC=[C]Cl + [H],108.6
C-H,NC[C]=CCl + [H],108.4
N-H,[NH]CC=CCl + [H],99.8
C-Cl,[CH]=CCN + [Cl],95.1
C-C,[CH2]N + [CH]=CCl,94.5
C-H,N[CH]C=CCl + [H],76.6
C-N,[NH2] + [CH2]C=CCl,69.3

NCC=C[N+](=O)[O-]:

bond,radicals formed,enthalpy of homolysis (kcal/mol)
C-H,NCC=[C][N+](=O)[O-] + [H],117.1
C-H,NC[C]=C[N+](=O)[O-] + [H],109.7
N-H,[NH]CC=C[N+](=O)[O-] + [H],100.5
C-C,[CH2]N + [CH]=C[N+](=O)[O-],97.6
C-H,N[CH]C=C[N+](=O)[O-] + [H],73.3
C-N,[CH]=CCN + O=[N+][O-],72.7
C-N,[NH2] + [CH2]C=C[N+](=O)[O-],70.4